## Bond dissociation enthalpy by substituent (calculated, isolated molecules, 298.15 K, ±0.5 kcal/mol)

{"substituent": "acetyl", "molecule": "COC1CCN(C(C)=O)C(=O)C1", "product": "CO[C]1CCN(C(C)=O)C(=O)C1 + [H]", "bond_dissociation_enthalpy_kcal_per_mol": 95.0}
{"substituent": "acetoxy", "molecule": "COC1CCN(OC(C)=O)C(=O)C1", "product": "CO[C]1CCN(OC(C)=O)C(=O)C1 + [H]", "bond_dissociation_enthalpy_kcal_per_mol": 95.5}
{"substituent": "hydroxymethyl", "molecule": "COC1CCN(CO)C(=O)C1", "product": "CO[C]1CCN(CO)C(=O)C1 + [H]", "bond_dissociation_enthalpy_kcal_per_mol": 95.4}
{"substituent": "fluoro", "molecule": "COC1CCN(F)C(=O)C1", "product": "CO[C]1CCN(F)C(=O)C1 + [H]", "bond_dissociation_enthalpy_kcal_per_mol": 96.2}
{"substituent": "H", "molecule": "COC1CCNC(=O)C1", "product": "CO[C]1CCNC(=O)C1 + [H]", "bond_dissociation_enthalpy_kcal_per_mol": 95.3}
{"substituent": "ethynyl", "molecule": "C#CN1CCC(OC)CC1=O", "product": "C#CN1CC[C](OC)CC1=O + [H]", "bond_dissociation_enthalpy_kcal_per_mol": 95.7}
{"substituent": "trifluoromethyl", "molecule": "COC1CCN(C(F)(F)F)C(=O)C1", "product": "CO[C]1CCN(C(F)(F)F)C(=O)C1 + [H]", "bond_dissociation_enthalpy_kcal_per_mol": 96.0}
{"substituent": "amino", "molecule": "COC1CCN(N)C(=O)C1", "product": "CO[C]1CCN(N)C(=O)C1 + [H]", "bond_dissociation_enthalpy_kcal_per_mol": 95.5}

{"substituent": "chloro", "molecule": "C=C(C)Cc1cccc(Cl)c1", "product": "C=C(C)[CH]c1cccc(Cl)c1 + [H]", "bond_dissociation_enthalpy_kcal_per_mol": 82.6}
{"substituent": "4-cyanophenyl", "molecule": "C=C(C)Cc1cccc(-c2ccc(C#N)cc2)c1", "product": "C=C(C)[CH]c1cccc(-c2ccc(C#N)cc2)c1 + [H]", "bond_dissociation_enthalpy_kcal_per_mol": 82.8}
{"substituent": "H", "molecule": "C=C(C)Cc1ccccc1", "product": "C=C(C)[CH]c1ccccc1 + [H]", "bond_dissociation_enthalpy_kcal_per_mol": 83.6}
{"substituent": "2-hydroxyethyl", "molecule": "C=C(C)Cc1cccc(CCO)c1", "product": "C=C(C)[CH]c1cccc(CCO)c1 + [H]", "bond_dissociation_enthalpy_kcal_per_mol": 82.7}
{"substituent": "4-methoxyphenyl", "molecule": "C=C(C)Cc1cccc(-c2ccc(OC)cc2)c1", "product": "C=C(C)[CH]c1cccc(-c2ccc(OC)cc2)c1 + [H]", "bond_dissociation_enthalpy_kcal_per_mol": 83.5}
{"substituent": "fluoromethyl", "molecule": "C=C(C)Cc1cccc(CF)c1", "product": "C=C(C)[CH]c1cccc(CF)c1 + [H]", "bond_dissociation_enthalpy_kcal_per_mol": 82.3}

{"substituent": "methoxycarbonyl", "molecule": "COC(=O)c1ccccc1NC(C)=O", "product": "COC(=O)c1c[c]ccc1NC(C)=O + [H]", "bond_dissociation_enthalpy_kcal_per_mol": 113.7}
{"substituent": "hydroxymethyl", "molecule": "CC(=O)Nc1ccccc1CO", "product": "CC(=O)Nc1cc[c]cc1CO + [H]", "bond_dissociation_enthalpy_kcal_per_mol": 113.4}
{"substituent": "cyano", "molecule": "CC(=O)Nc1ccccc1C#N", "product": "CC(=O)Nc1cc[c]cc1C#N + [H]", "bond_dissociation_enthalpy_kcal_per_mol": 114.1}
{"substituent": "cyclopropyl", "molecule": "CC(=O)Nc1ccccc1C1CC1", "product": "CC(=O)Nc1cc[c]cc1C1CC1 + [H]", "bond_dissociation_enthalpy_kcal_per_mol": 113.2}
{"substituent": "carbamoyl", "molecule": "CC(=O)Nc1ccccc1C(N)=O", "product": "CC(=O)Nc1cc[c]cc1C(N)=O + [H]", "bond_dissociation_enthalpy_kcal_per_mol": 113.7}
{"substituent": "carboxy", "molecule": "CC(=O)Nc1ccccc1C(=O)O", "product": "CC(=O)Nc1cc[c]cc1C(=O)O + [H]", "bond_dissociation_enthalpy_kcal_per_mol": 113.8}
{"substituent": "fluoro", "molecule": "CC(=O)Nc1ccccc1F", "product": "CC(=O)Nc1cc[c]cc1F + [H]", "bond_dissociation_enthalpy_kcal_per_mol": 113.7}
{"substituent": "vinyl", "molecule": "C=Cc1ccccc1NC(C)=O", "product": "C=Cc1c[c]ccc1NC(C)=O + [H]", "bond_dissociation_enthalpy_kcal_per_mol": 113.4}